**Computed bond strengths of CC(=O)c1cocc1[N+](=O)[O-] (gas phase, 298.15 K, ±0.5 kcal/mol)**

bond  radicals formed                      bond dissociation enthalpy (kcal/mol)
C-H   CC(=O)c1co[c]c1[N+](=O)[O-] + [H]    122.3
C-H   CC(=O)c1[c]occ1[N+](=O)[O-] + [H]    121.9
C-C   C[C]=O + O=[N+]([O-])c1[c]coc1       103.0
C-H   [CH2]C(=O)c1cocc1[N+](=O)[O-] + [H]  95.7
C-C   [CH3] + O=[C]c1cocc1[N+](=O)[O-]     86.5
C-N   CC(=O)c1[c]coc1 + O=[N+][O-]         72.8